Conformers (computed, gas phase, atoms numbered as in the SMILES, hydrogens last, machine-learned potential, ±0.004 eV)

C#C/C=C/C=N/C(F)F

conformer,shape,relative energy (eV)
1,C3-C4-C5-N6 180°; C5-N6-C7-F8 -129°,0.000
2,C3-C4-C5-N6 -180°; C5-N6-C7-F8 -61°,0.079
3,C3-C4-C5-N6 -1°; C5-N6-C7-F8 -128°,0.093
4,C3-C4-C5-N6 -1°; C5-N6-C7-F8 -58°,0.175

C#C/C=C/C=N\C(F)F

conformer,shape,relative energy (eV)
1,C3-C4-C5-N6 -179°; C5-N6-C7-F8 -60°,0.000
2,C3-C4-C5-N6 40°; C5-N6-C7-F8 -92°,0.124
3,C3-C4-C5-N6 -63°; C5-N6-C7-F8 -58°,0.269

CC(C)[C@H]1C[C@@H]([N+](=O)[O-])CN[C@H]1CO

conformer,shape,relative energy (eV)
1,C1-C2-C4-C5 58°; C5-C6-N7-O8 -122°; N11-C12-C13-O14 -51°; C12-C13-O14-H32 35°; C2 on C4 equatorial; N7 on C6 equatorial; C13 on C12 axial; hydrogen bond O14-H···N11 2.13 Å,0.000
2,C1-C2-C4-C5 -39°; C5-C6-N7-O8 59°; N11-C12-C13-O14 -51°; C12-C13-O14-H32 35°; C2 on C4 equatorial; N7 on C6 equatorial; C13 on C12 axial; hydrogen bond O14-H···N11 2.13 Å,0.063
3,C1-C2-C4-C5 -49°; C5-C6-N7-O8 -122°; N11-C12-C13-O14 -49°; C12-C13-O14-H32 33°; C2 on C4 equatorial; N7 on C6 equatorial; C13 on C12 axial; hydrogen bond O14-H···N11 2.09 Å,0.088
4,C1-C2-C4-C5 53°; C5-C6-N7-O8 -118°; N11-C12-C13-O14 75°; C12-C13-O14-H32 -172°; C2 on C4 equatorial; N7 on C6 equatorial; C13 on C12 axial,0.154
5,C1-C2-C4-C5 83°; C5-C6-N7-O8 -123°; N11-C12-C13-O14 69°; C12-C13-O14-H32 -167°; C2 on C4 equatorial; N7 on C6 equatorial; C13 on C12 axial,0.202

CC(C)[C@H]1C[C@@H]([N+](=O)[O-])CN[C@@H]1CO

conformer,shape,relative energy (eV)
1,C1-C2-C4-C5 58°; C5-C6-N7-O8 60°; N11-C12-C13-O14 54°; C12-C13-O14-H32 -36°; C2 on C4 equatorial; N7 on C6 equatorial; C13 on C12 equatorial; hydrogen bond O14-H···N11 2.18 Å,0.000
2,C1-C2-C4-C5 -65°; C5-C6-N7-O8 -123°; N11-C12-C13-O14 -69°; C12-C13-O14-H32 168°; C2 on C4 equatorial; N7 on C6 equatorial; C13 on C12 equatorial,0.034
3,C1-C2-C4-C5 76°; C5-C6-N7-O8 -107°; N11-C12-C13-O14 56°; C12-C13-O14-H32 -42°; hydrogen bond O14-H···N11 2.22 Å,0.081
4,C1-C2-C4-C5 149°; C5-C6-N7-O8 -128°; N11-C12-C13-O14 -64°; C12-C13-O14-H32 45°; C2 on C4 equatorial; N7 on C6 equatorial; C13 on C12 equatorial,0.085
5,C1-C2-C4-C5 -81°; C5-C6-N7-O8 56°; N11-C12-C13-O14 -68°; C12-C13-O14-H32 166°; C2 on C4 equatorial; N7 on C6 equatorial; C13 on C12 equatorial,0.108

CC(C)Cn1nc(Cl)nc1C(F)(F)F

conformer,shape,relative energy (eV)
1,C1-C2-C4-N5 177°; C2-C4-N5-N6 -61°; N9-C10-C11-F12 -121°,0.000
2,C1-C2-C4-N5 178°; C2-C4-N5-N6 98°; N9-C10-C11-F12 -101°,0.035
3,C1-C2-C4-N5 -52°; C2-C4-N5-N6 -67°; N9-C10-C11-F12 -118°,0.063
4,C1-C2-C4-N5 -62°; C2-C4-N5-N6 -84°; N9-C10-C11-F12 79°,0.084

N[C@H](F)C(=O)NCCF

conformer,shape,relative energy (eV)
1,H10-N1-C2-F3 61°; N1-C2-C4-O5 -80°; C2-C4-N6-C7 177°; C4-N6-C7-C8 -83°; N6-C7-C8-F9 -64°,0.000
2,H10-N1-C2-F3 -64°; N1-C2-C4-O5 -76°; C2-C4-N6-C7 -176°; C4-N6-C7-C8 83°; N6-C7-C8-F9 64°,0.002
3,H10-N1-C2-F3 138°; N1-C2-C4-O5 -40°; C2-C4-N6-C7 177°; C4-N6-C7-C8 -97°; N6-C7-C8-F9 -64°,0.007